## Computed reaction enthalpies from bond strengths (gas phase, 298.15 K, bond dissociation enthalpies in kJ/mol, ±2 kJ/mol)

NCOC(=O)NCO + water (O) -> hydroxylamine (NO) + COC(=O)NCO; broken N-C in NCOC(=O)NCO 380, O-H in water (O) 496; formed N-O in hydroxylamine (NO) 266, C-H in COC(=O)NCO 416; ΔH 876 - 682 = 194 kJ/mol

NCOC(=O)NC[N+](=O)[O-] + methane (C) -> ethylamine (CCN) + O=C(O)NC[N+](=O)[O-]; broken C-O in NCOC(=O)NC[N+](=O)[O-] 378, C-H in methane (C) 438; formed C-C in ethylamine (CCN) 345, O-H in O=C(O)NC[N+](=O)[O-] 470; ΔH 816 - 815 = 1 kJ/mol

O=C(NCBr)OCc1ccccc1 + methane (C) -> CCOC(=O)NCBr + benzene (c1ccccc1); broken C-C in O=C(NCBr)OCc1ccccc1 424, C-H in methane (C) 438; formed C-C in CCOC(=O)NCBr 380, C-H in benzene (c1ccccc1) 471; ΔH 862 - 851 = 11 kJ/mol